Bond lengths and angles of O=C(OC(F)F)c1cccc2ccccc12 (computed, isolated molecules, atoms numbered as in the SMILES, hydrogens last):

bond,length (Å)
O1=C2,1.202
C2-O3,1.374
O3-C4,1.382
C4-F5,1.340
C4-F6,1.336
C2-C7,1.481
C7:C8,1.380
C8:C9,1.406
C9:C10,1.369
C10:C11,1.416
C11:C12,1.417
C12:C13,1.369
C13:C14,1.410
C14:C15,1.373
C15:C16,1.420
C16:C7,1.433
C16:C11,1.423
C4-H17,1.084
C8-H18,1.079
C9-H19,1.080
C10-H20,1.082
C12-H21,1.082
C13-H22,1.081
C14-H23,1.081
C15-H24,1.076

angle,value (degrees)
O1-C2-O3,121.5
O1-C2-C7,127.3
O3-C2-C7,111.2
C2-O3-C4,115.4
O3-C4-F5,109.5
O3-C4-F6,106.2
F5-C4-F6,107.8
C2-C7-C8,118.3
C2-C7-C16,121.2
C8-C7-C16,120.4
C7-C8-C9,121.2
C8-C9-C10,119.7
C9-C10-C11,121.0
C10-C11-C12,120.2